# Conformers (calculated, gas phase, atoms numbered as in the SMILES, hydrogens last, from a machine-learned potential, ±0.1 kcal/mol)

## OCC[C@@H](Br)OC(F)(F)F

conformer: shape, ΔE (kcal/mol)
1: H11-O1-C2-C3 172°; O1-C2-C3-C4 -63°; C2-C3-C4-Br5 173°; C3-C4-O6-C7 142°; C4-O6-C7-F8 -65°, 0.00
2: H11-O1-C2-C3 -175°; O1-C2-C3-C4 57°; C2-C3-C4-Br5 64°; C3-C4-O6-C7 143°; C4-O6-C7-F8 178°, 0.15
3: H11-O1-C2-C3 -74°; O1-C2-C3-C4 -62°; C2-C3-C4-Br5 170°; C3-C4-O6-C7 145°; C4-O6-C7-F8 177°, 0.82
4: H11-O1-C2-C3 74°; O1-C2-C3-C4 58°; C2-C3-C4-Br5 67°; C3-C4-O6-C7 143°; C4-O6-C7-F8 -64°, 0.99
5: H11-O1-C2-C3 -56°; O1-C2-C3-C4 84°; C2-C3-C4-Br5 -178°; C3-C4-O6-C7 146°; C4-O6-C7-F8 57°; hydrogen bond O1-H···O6 2.21 Å, 1.55

## OCC[C@@H](Br)Oc1ccccc1

1: H13-O1-C2-C3 176°; O1-C2-C3-C4 -60°; C2-C3-C4-Br5 175°; C3-C4-O6-C7 162°; C4-O6-C7-C8 6°, 0.00
2: H13-O1-C2-C3 -51°; O1-C2-C3-C4 78°; C2-C3-C4-Br5 179°; C3-C4-O6-C7 162°; C4-O6-C7-C8 -173°, 0.32
3: H13-O1-C2-C3 -73°; O1-C2-C3-C4 -57°; C2-C3-C4-Br5 176°; C3-C4-O6-C7 156°; C4-O6-C7-C8 117°, 0.91
4: H13-O1-C2-C3 -47°; O1-C2-C3-C4 76°; C2-C3-C4-Br5 177°; C3-C4-O6-C7 165°; C4-O6-C7-C8 111°, 1.01
5: H13-O1-C2-C3 -176°; O1-C2-C3-C4 -177°; C2-C3-C4-Br5 -66°; C3-C4-O6-C7 161°; C4-O6-C7-C8 7°, 1.55

## OCC[C@@H](Br)c1cccs1

1: H11-O1-C2-C3 -171°; O1-C2-C3-C4 59°; C2-C3-C4-Br5 64°; C3-C4-C6-C7 132°, 0.00
2: H11-O1-C2-C3 -69°; O1-C2-C3-C4 -61°; C2-C3-C4-Br5 172°; C3-C4-C6-C7 126°, 0.47
3: H11-O1-C2-C3 70°; O1-C2-C3-C4 58°; C2-C3-C4-Br5 67°; C3-C4-C6-C7 134°, 0.72
4: H11-O1-C2-C3 -63°; O1-C2-C3-C4 77°; C2-C3-C4-Br5 171°; C3-C4-C6-C7 116°, 1.13
5: H11-O1-C2-C3 -69°; O1-C2-C3-C4 -60°; C2-C3-C4-Br5 172°; C3-C4-C6-C7 -53°, 1.32